# Reaction energies (computed, isolated molecules, 298.15 K, from a machine-learned potential, ±3 kJ/mol)

| reaction | reaction enthalpy (kJ/mol) | Gibbs energy of reaction (kJ/mol) |
| --- | --- | --- |
| FC(F)(F)C=CCBr + methane, C → C=CCBr + CC(F)(F)F | -2.7 | -7.9 |
| FC(F)(F)C=CCBr + water, O → OC(CCBr)C(F)(F)F | -54.0 | -4.7 |
| FC(F)(F)C=CCBr + water, O → OC(CBr)CC(F)(F)F | -58.4 | -8.9 |
| FC(F)(F)C=CCBr + hydrogen chloride, Cl → FC(F)(F)C(Cl)CCBr | -61.3 | -13.6 |
| FC(F)(F)C=CCBr + chlorine, ClCl → FC(F)(F)C=CC(Cl)Br + hydrogen chloride, Cl | -103.7 | -100.9 |
| FC(F)(F)C=CCBr + hydrogen bromide, Br → FC(F)(F)C(Br)CCBr | -69.1 | -20.7 |
| FC(F)(F)C=CCBr + hydrogen chloride, Cl → FC(F)(F)CC(Cl)CBr | -67.1 | -19.9 |
| FC(F)(F)C=CCBr + 1,3-butadiene, C=CC=C → FC(F)(F)C1CC=CCC1CBr | -176.5 | -110.7 |
| CC(=O)NCS(=O)(=O)NCC(=O)O + methylamine, CN → CNC(=O)CNS(=O)(=O)CNC(C)=O + water, O | -37.8 | -32.6 |
| CC(=O)NCS(=O)(=O)NCC(=O)O + methane, C → CCNS(=O)(=O)CNC(C)=O + formic acid, O=CO | 38.8 | 25.7 |
| CC(=O)NCS(=O)(=O)NCC(=O)O + water, O → acetic acid, CC(=O)O + NCS(=O)(=O)NCC(=O)O | 28.8 | 17.7 |
| CC(=O)NCS(=O)(=O)NCC(=O)O + chlorine, ClCl → CC(=O)NCS(=O)(=O)NC(Cl)C(=O)O + hydrogen chloride, Cl | -90.7 | -89.0 |
| CC(=O)NCS(=O)(=O)NCC(=O)O + methanol, CO → COC(=O)CNS(=O)(=O)CNC(C)=O + water, O | -14.4 | -9.0 |
| CC(=O)NCS(=O)(=O)NCC(=O)O → CNS(=O)(=O)CNC(C)=O + carbon dioxide, O=C=O | -21.9 | -71.8 |
| CC(=O)NCS(=O)(=O)NCC(=O)O + methane, C → acetic acid, CC(=O)O + CNS(=O)(=O)CNC(C)=O | 16.2 | -0.4 |
| CC(=O)NCS(=O)(=O)NCC(=O)O + chlorine, ClCl → CC(=O)NC(Cl)S(=O)(=O)NCC(=O)O + hydrogen chloride, Cl | -101.1 | -98.7 |
| O=CC(Br)CCC(=O)O + hydrogen peroxide, OO → O=C(O)CCC(Br)C(=O)O + water, O | -360.9 | -354.8 |
| O=CC(Br)CCC(=O)O + methylamine, CN → CNC(=O)CCC(Br)C=O + water, O | -26.3 | -22.0 |
| O=CC(Br)CCC(=O)O + ammonia, N → NC(C=O)CCC(=O)O + hydrogen bromide, Br | 11.7 | 12.0 |
| O=CC(Br)CCC(=O)O + methane, C → CC(Br)C=O + propionic acid, CCC(=O)O | 13.6 | 1.5 |
| O=CC(Br)CCC(=O)O + water, O → O=C(O)CCC(Br)C(O)O | -34.4 | 17.2 |
| O=CC(Br)CCC(=O)O + hydrogen chloride, Cl → O=CC(Cl)CCC(=O)O + hydrogen bromide, Br | 10.6 | 9.7 |
| O=CC(Br)CCC(=O)O → CCC(Br)C=O + carbon dioxide, O=C=O | -24.4 | -70.5 |
| O=CC(Br)CCC(=O)O + methane, C → CCCC(Br)C=O + formic acid, O=CO | 44.5 | 33.9 |
| CN(COc1nnno1)c1cccnn1 + nitric acid, O[N+](=O)[O-] → CN(COc1nnno1)c1cc([N+](=O)[O-])cnn1 + water, O | -108.1 | -101.2 |
| CN(COc1nnno1)c1cccnn1 + chlorine, ClCl → CN(COc1nnno1)c1nnccc1Cl + hydrogen chloride, Cl | -108.5 | -103.8 |
| CN(COc1nnno1)c1cccnn1 + chlorine, ClCl → ClCN(COc1nnno1)c1cccnn1 + hydrogen chloride, Cl | -120.3 | -118.3 |
| CN(COc1nnno1)c1cccnn1 + chlorine, ClCl → CN(COc1nnno1)c1cc(Cl)cnn1 + hydrogen chloride, Cl | -118.8 | -115.6 |
| CN(COc1nnno1)c1cccnn1 + chlorine, ClCl → CN(c1cccnn1)C(Cl)Oc1nnno1 + hydrogen chloride, Cl | -106.7 | -104.0 |